## Computed acidities of N#CC1COC(S)C1 (isolated molecules, 298.15 K, ±0.02 eV)

ion formed: atom | deprotonation enthalpy (eV)
N#CC1COC([S-])C1: S | 14.627
N#C[C-]1COC(S)C1: C | 15.653